**Conformers (computed, gas phase, atoms numbered as in the SMILES, hydrogens last, from a machine-learned potential, ±0.004 eV)**

**CO[C@@H]1C[C@H](NC(C)=O)C[C@H]1S(N)(=O)=O**

{"conformer": "1", "shape": "C1-O2-C3-C4 -167°; C4-C5-N6-C7 170°; C5-N6-C7-C8 177°; C10-C11-S12-N13 -58°; C11-S12-N13-H30 -119°; hydrogen bond N6-H···O2 2.21 Å", "relative_energy_ev": 0.000}
{"conformer": "2", "shape": "C1-O2-C3-C4 -168°; C4-C5-N6-C7 167°; C5-N6-C7-C8 177°; C10-C11-S12-N13 64°; C11-S12-N13-H30 -113°; hydrogen bond N6-H···O2 2.21 Å", "relative_energy_ev": 0.025}
{"conformer": "3", "shape": "C1-O2-C3-C4 -84°; C4-C5-N6-C7 167°; C5-N6-C7-C8 177°; C10-C11-S12-N13 -59°; C11-S12-N13-H30 116°; hydrogen bond N6-H···O2 2.20 Å", "relative_energy_ev": 0.055}
{"conformer": "4", "shape": "C1-O2-C3-C4 -166°; C4-C5-N6-C7 162°; C5-N6-C7-C8 177°; C10-C11-S12-N13 56°; C11-S12-N13-H30 132°", "relative_energy_ev": 0.121}
{"conformer": "5", "shape": "C1-O2-C3-C4 -166°; C4-C5-N6-C7 -60°; C5-N6-C7-C8 177°; C10-C11-S12-N13 -65°; C11-S12-N13-H30 120°", "relative_energy_ev": 0.160}

**C=C[C@@H]1C[C@@H](N)CO1**

{"conformer": "1", "shape": "C1-C2-C3-C4 -118°; C4-C5-N6-H16 -70°", "relative_energy_ev": 0.000}
{"conformer": "2", "shape": "C1-C2-C3-C4 120°; C4-C5-N6-H16 63°", "relative_energy_ev": 0.010}
{"conformer": "3", "shape": "C1-C2-C3-C4 113°; C4-C5-N6-H16 172°", "relative_energy_ev": 0.010}
{"conformer": "4", "shape": "C1-C2-C3-C4 114°; C4-C5-N6-H16 49°", "relative_energy_ev": 0.026}
{"conformer": "5", "shape": "C1-C2-C3-C4 -21°; C4-C5-N6-H16 172°", "relative_energy_ev": 0.046}

**Cl[C@@H]1CCc2cccnc2NC1**

{"conformer": "1", "shape": "differs in other angles", "relative_energy_ev": 0.000}
{"conformer": "2", "shape": "differs in other angles", "relative_energy_ev": 0.031}
{"conformer": "3", "shape": "differs in other angles", "relative_energy_ev": 0.077}
{"conformer": "4", "shape": "differs in other angles", "relative_energy_ev": 0.132}

**O=C(O)CC1=C[C@@H]1C(F)(F)F**

{"conformer": "1", "shape": "O1-C2-O3-H12 0°; O1-C2-C4-C5 -2°; C2-C4-C5-C6 -4°; C6-C7-C8-F9 -28°", "relative_energy_ev": 0.000}
{"conformer": "2", "shape": "O1-C2-O3-H12 0°; O1-C2-C4-C5 7°; C2-C4-C5-C6 -121°; C6-C7-C8-F9 -151°", "relative_energy_ev": 0.006}
{"conformer": "3", "shape": "O1-C2-O3-H12 3°; O1-C2-C4-C5 -116°; C2-C4-C5-C6 122°; C6-C7-C8-F9 79°", "relative_energy_ev": 0.047}
{"conformer": "4", "shape": "O1-C2-O3-H12 0°; O1-C2-C4-C5 -5°; C2-C4-C5-C6 132°; C6-C7-C8-F9 -148°", "relative_energy_ev": 0.073}